Enthalpies of isomers (computed, isolated molecules, 298.15 K):

**C6H8N2O3 (±0.2 kcal/mol)**

isomer	enthalpy above the lowest of these (kcal/mol)
COC(=O)/C(CCC#N)=N/O	0.0
COC(=O)/C(CCC#N)=N\O	3.1

**C5H10BNO4 (±0.2 kcal/mol)**

isomer	enthalpy above the lowest of these (kcal/mol)
NC[C@@H]1COC(=O)[C@H]1B(O)O	0.0
NC[C@@H]1COC(=O)[C@@H]1B(O)O	2.8

**C13H14N4O5S2 (±1 kcal/mol)**

isomer	enthalpy above the lowest of these (kcal/mol)
CC(=O)Nc1cc(NS(=O)(=O)c2cccnc2S(C)(=O)=O)ccn1	0.0
CC(=O)N[C@@]1(O)SCCc2cc(S(=O)(=O)Nc3nnco3)ccc21	9.1